Calculated vibrations (gas phase, harmonic)

O=C1OC[C@H](CCl)[C@H]1c1ccc(Cl)cc1, C11H10Cl2O2:

Frequencies (harmonic, cm-1): 29, 40, 57, 89, 121, 152, 164, 222, 225, 280, 324, 351, 414, 421, 482, 513, 556, 572, 623, 643, 699, 726, 730, 739, 832, 842, 846, 900, 932, 937, 967, 982, 1036, 1040, 1075, 1093, 1120, 1124, 1138, 1176, 1201, 1207, 1226, 1244, 1256, 1299, 1322, 1324, 1344, 1363, 1382, 1420, 1444, 1489, 1531, 1534, 1621, 1649, 1854, 3026, 3042, 3070, 3087, 3137, 3147, 3177, 3184, 3213, 3214
Zero-point energy: 119.0 kcal/mol
Entropy at 298.15 K (vibrations below 60 cm^-1 counted as 60): 489.1 J/(mol K)
Rotational constants (GHz): 0.807, 0.260, 0.213

O=C1OC[C@H](CCl)[C@@H]1c1ccc(Cl)cc1, C11H10Cl2O2:

Frequencies (harmonic, cm-1): 32, 42, 61, 97, 126, 145, 183, 220, 242, 270, 310, 356, 400, 414, 454, 517, 532, 593, 642, 697, 714, 724, 742, 789, 825, 842, 863, 874, 910, 946, 965, 984, 1005, 1029, 1037, 1088, 1122, 1127, 1130, 1185, 1199, 1204, 1216, 1231, 1251, 1302, 1306, 1317, 1334, 1361, 1396, 1401, 1440, 1490, 1530, 1534, 1619, 1648, 1848, 3024, 3066, 3083, 3099, 3150, 3157, 3172, 3206, 3213, 3219
Zero-point energy: 119.0 kcal/mol
Entropy at 298.15 K (vibrations below 60 cm^-1 counted as 60): 487.7 J/(mol K)
Rotational constants (GHz): 0.780, 0.257, 0.215

O=C1OC[C@H](CCl)[C@H]1c1ccc([N+](=O)[O-])cc1, C11H10ClNO4:

Frequencies (harmonic, cm-1): 25, 37, 53, 58, 89, 117, 144, 160, 211, 221, 264, 304, 333, 408, 417, 471, 501, 528, 554, 573, 619, 641, 694, 706, 722, 733, 766, 838, 851, 864, 868, 902, 937, 939, 986, 996, 1036, 1041, 1075, 1092, 1122, 1133, 1139, 1177, 1202, 1207, 1228, 1244, 1256, 1310, 1322, 1339, 1349, 1364, 1383, 1386, 1420, 1453, 1490, 1531, 1538, 1587, 1652, 1656, 1854, 3026, 3045, 3070, 3088, 3139, 3147, 3184, 3189, 3235, 3235
Zero-point energy: 126.5 kcal/mol
Entropy at 298.15 K (vibrations below 60 cm^-1 counted as 60): 516.8 J/(mol K)
Rotational constants (GHz): 0.759, 0.225, 0.189

O=C1OC[C@H](CF)[C@H]1Br, C5H6BrFO2:

Frequencies (harmonic, cm-1): 59, 98, 153, 159, 214, 242, 319, 416, 534, 618, 627, 702, 800, 901, 919, 947, 982, 1072, 1099, 1134, 1166, 1170, 1211, 1253, 1262, 1280, 1353, 1372, 1417, 1431, 1519, 1533, 1868, 3060, 3069, 3076, 3103, 3122, 3144
Zero-point energy: 69.2 kcal/mol
Entropy at 298.15 K (vibrations below 60 cm^-1 counted as 60): 394.0 J/(mol K)
Rotational constants (GHz): 1.367, 0.961, 0.623

O=C1OC[C@H](CF)[C@@H]1Br, C5H6BrFO2:

Frequencies (harmonic, cm-1): 78, 91, 130, 157, 200, 233, 357, 432, 505, 578, 692, 696, 767, 878, 895, 957, 1055, 1068, 1075, 1128, 1172, 1195, 1203, 1238, 1269, 1287, 1320, 1366, 1411, 1438, 1521, 1528, 1858, 3041, 3067, 3071, 3134, 3161, 3170
Zero-point energy: 69.2 kcal/mol
Entropy at 298.15 K (vibrations below 60 cm^-1 counted as 60): 394.0 J/(mol K)
Rotational constants (GHz): 1.369, 0.966, 0.632

O=C1OC[C@H](CF)[C@@H]1CF, C6H8F2O2:

Frequencies (harmonic, cm-1): 63, 92, 132, 169, 185, 215, 292, 329, 443, 462, 585, 601, 718, 733, 841, 899, 925, 1002, 1009, 1042, 1071, 1081, 1115, 1155, 1187, 1207, 1244, 1250, 1267, 1286, 1330, 1354, 1379, 1406, 1431, 1444, 1521, 1533, 1534, 1843, 3048, 3050, 3072, 3077, 3108, 3125, 3140, 3154
Zero-point energy: 88.8 kcal/mol
Entropy at 298.15 K (vibrations below 60 cm^-1 counted as 60): 399.3 J/(mol K)
Rotational constants (GHz): 1.451, 1.273, 0.781